**Bond strengths of C#Cc1cnccn1 (computed, isolated molecules, 298.15 K, ±1.9 kJ/mol)**

bond,radicals formed,bond dissociation enthalpy (kJ/mol)
C-C,[C]#C + [c]1cnccn1,556
C-H,[C]#Cc1cnccn1 + [H] (hydrogen atom),560
C-H,C#Cc1[c]nccn1 + [H] (hydrogen atom),452
C-H,C#Cc1cn[c]cn1 + [H] (hydrogen atom),452
C-H,C#Cc1cnc[c]n1 + [H] (hydrogen atom),450